## Calculated bonds broken and formed (isolated molecules, 298.15 K, bond dissociation enthalpies in kJ/mol, ±2 kJ/mol)

CC(=O)Oc1ccc(S)o1 + O → CC(=O)OO + Sc1ccco1; broken O-C in CC(=O)Oc1ccc(S)o1 442, O-H in O 496; formed O-O in CC(=O)OO 192, C-H in Sc1ccco1 500; ΔH 938 - 692 = 246 kJ/mol

CC(=O)Oc1ccco1 + OO → OOc1ccco1 + CC(=O)O; broken O-C in CC(=O)Oc1ccco1 232, O-O in OO 210; formed O-O in OOc1ccco1 12, C-O in CC(=O)O 457; ΔH 442 - 469 = -27 kJ/mol

CC(=O)c1ccc(CC#N)o1 + O → CO + N#CCc1ccc(C=O)o1; broken C-C in CC(=O)c1ccc(CC#N)o1 360, O-H in O 496; formed C-O in CO 384, C-H in N#CCc1ccc(C=O)o1 381; ΔH 856 - 765 = 91 kJ/mol

CC(=O)c1ccc(Cl)o1 + CCl → Cc1ccc(Cl)o1 + CC(=O)Cl; broken C-C in CC(=O)c1ccc(Cl)o1 449, C-Cl in CCl 350; formed C-C in Cc1ccc(Cl)o1 476, C-Cl in CC(=O)Cl 352; ΔH 799 - 828 = -29 kJ/mol

CC(=O)c1ccc(F)o1 + CCl → CC(C)=O + Fc1ccc(Cl)o1; broken C-C in CC(=O)c1ccc(F)o1 452, C-Cl in CCl 350; formed C-C in CC(C)=O 352, C-Cl in Fc1ccc(Cl)o1 424; ΔH 802 - 776 = 26 kJ/mol